Effects of one substituent, computed (isolated molecules, 298.15 K, ±2 kJ/mol):

Bond dissociation enthalpy

substituent	molecule	product	bond dissociation enthalpy (kJ/mol)
H	CN(C=O)C[SiH3]	C[N]C=O + [CH2][SiH3]	367.5
tert-butyl	CC(C)(C)CN(C=O)C[SiH3]	CC(C)(C)C[N]C=O + [CH2][SiH3]	368.4
trifluoromethyl	O=CN(C[SiH3])CC(F)(F)F	O=C[N]CC(F)(F)F + [CH2][SiH3]	370.2
carboxymethyl	O=CN(C[SiH3])CCC(=O)O	O=C[N]CCC(=O)O + [CH2][SiH3]	371.6
4-chlorophenyl	O=CN(C[SiH3])Cc1ccc(Cl)cc1	O=C[N]Cc1ccc(Cl)cc1 + [CH2][SiH3]	372.3
4-aminophenyl	Nc1ccc(CN(C=O)C[SiH3])cc1	Nc1ccc(C[N]C=O)cc1 + [CH2][SiH3]	373.1
acetamido	CC(=O)NCN(C=O)C[SiH3]	CC(=O)NC[N]C=O + [CH2][SiH3]	378.2

Hydrolysis of the C(=O)-O bond with O

substituent	molecule	product	reaction enthalpy (kJ/mol)
fluoro	O=C(NCF)OCCO	O=C(O)NCF + OCCO	11.3
hydroxy	O=C(NCO)OCCO	O=C(O)NCO + OCCO	12.3
chloro	O=C(NCCl)OCCO	O=C(O)NCCl + OCCO	14.6
formyl	O=CCNC(=O)OCCO	O=CCNC(=O)O + OCCO	16.6
carboxy	O=C(O)CNC(=O)OCCO	O=C(O)CNC(=O)O + OCCO	16.6
vinyl	C=CCNC(=O)OCCO	C=CCNC(=O)O + OCCO	17.2
methylthio	CSCNC(=O)OCCO	CSCNC(=O)O + OCCO	17.4
dimethylamino	CN(C)CNC(=O)OCCO	CN(C)CNC(=O)O + OCCO	21.3

Proton affinity

substituent	molecule	product	proton affinity (kJ/mol)
cyano	CC(=O)OC(CC#N)C1CC1	CC(=O)[OH+]C(CC#N)C1CC1	756.0
trifluoromethyl	CC(=O)OC(CC(F)(F)F)C1CC1	CC(=O)[OH+]C(CC(F)(F)F)C1CC1	766.0
H	CC(=O)OC(C)C1CC1	CC(=O)[OH+]C(C)C1CC1	783.8
chloromethyl	CC(=O)OC(CCCl)C1CC1	CC(=O)[OH+]C(CCCl)C1CC1	789.9
cyclobutyl	CC(=O)OC(CC1CCC1)C1CC1	CC(=O)[OH+]C(CC1CCC1)C1CC1	797.9
2-hydroxyethyl	CC(=O)OC(CCCO)C1CC1	CC(=O)[OH+]C(CCCO)C1CC1	861.9